**Reaction energies (computed, gas phase, 298.15 K, from a machine-learned potential, ±0.7 kcal/mol)**

reaction,type,ΔH (kcal/mol),Gibbs energy of reaction (kcal/mol)
NS(=O)(=O)C1CCC(O)CCN1 -> NS(=O)(=O)C1CCC(=O)CCN1 + [H][H],loss of hydrogen from the alcohol,14.9,5.7
NS(=O)(=O)C1CCC(O)CCN1 + ClCl -> NS(=O)(=O)C1CCC(O)C(Cl)CN1 + Cl,chlorination of a saturated carbon,-31.0,-30.2
NS(=O)(=O)C1CCC(O)CCN1 -> NS(=O)(=O)C1CCC=CCN1 + O,loss of water,11.0,-0.5
NS(=O)(=O)C1CCC(O)CCN1 + ClCl -> NS(=O)(=O)C1CC(Cl)C(O)CCN1 + Cl,chlorination of a saturated carbon,-29.7,-29.1
NS(=O)(=O)C1CCC1O -> NS(=O)(=O)C1CCC1=O + [H][H],loss of hydrogen from the alcohol,16.7,6.8
NS(=O)(=O)C1CCC1O + [H][H] -> CC(O)C(C)S(N)(=O)=O,opening of the four-membered ring with hydrogen,-34.2,-27.4
NS(=O)(=O)C1CCC1O -> NS(=O)(=O)C1C=CC1 + O,loss of water,17.6,5.3
NS(=O)(=O)C1CCC1O + ClCl -> NS(=O)(=O)C1(Cl)CCC1O + Cl,chlorination of a saturated carbon,-29.4,-28.6
NS(=O)(=O)C1CCCC(C(=O)Nc2ncns2)S1 + O -> NS(=O)(=O)C1CCCC(C(=O)O)S1 + Nc1ncns1,hydrolysis of the C(=O)-N bond,5.1,2.8
NS(=O)(=O)C1CCCC(C(=O)Nc2ncns2)S1 + ClCl -> NS(=O)(=O)C1CCCC(C(=O)Nc2nc(Cl)ns2)S1 + Cl,chlorination of the aromatic ring,-27.3,-26.5
NS(=O)(=O)C1CCCC(C(=O)Nc2ncns2)S1 + ClCl -> NS(=O)(=O)C1CCC(Cl)C(C(=O)Nc2ncns2)S1 + Cl,chlorination of a saturated carbon,-29.4,-28.0
NS(=O)(=O)C1CCCC(NO)CNC1 + ClCl -> NS(=O)(=O)C1CNCC(NO)CCC1Cl + Cl,chlorination of a saturated carbon,-26.9,-26.2
NS(=O)(=O)C1CCCC(NO)CNC1 + ClCl -> NS(=O)(=O)C1CCCC(NO)C(Cl)NC1 + Cl,chlorination of a saturated carbon,-37.0,-36.4
NS(=O)(=O)C1CCCC1 + ClCl -> NS(=O)(=O)C1(Cl)CCCC1 + Cl,chlorination of a saturated carbon,-27.7,-27.0
NS(=O)(=O)C1CCCC1 + ClCl -> NS(=O)(=O)C1CCC(Cl)C1 + Cl,chlorination of a saturated carbon,-31.8,-31.0